**Enthalpies of isomers, calculated (gas phase, 298.15 K, from a machine-learned potential, ±0.3 kcal/mol)**

C15H26BN5O3

isomer: enthalpy above the lowest of these (kcal/mol)
- O=C(N[C@@H]1CCCNC1)[C@@H](CC1CCCC1)c1nn[nH]c1B(O)O: 0.0
- O=C(N[C@@H]1CCCNC1)[C@H](CC1CCCC1)c1nn[nH]c1B(O)O: 9.3

C19H30N4O

- C=C[C@@H]1CCCC[C@H]1NC(=O)N[C@@H]1CC[C@H](C#N)C[C@H]2CCN[C@@H]21: 0.0
- C=C[C@@H]1CCCC[C@H]1NC(=O)N[C@@H]1CC[C@H](C#N)C[C@@H]2CCN[C@H]21: 0.1
- C=C[C@@H]1CCCC[C@H]1NC(=O)N[C@@H]1CC[C@H](C#N)C[C@@H]2CCN[C@@H]21: 1.7
- C=C[C@@H]1CCCC[C@@H]1NC(=O)N[C@@H]1CC[C@H](C#N)C[C@H]2CCN[C@H]21: 1.9

C9H11ClO3S

- C[C@@H](OS(C)(=O)=O)c1ccc(Cl)cc1: 0.0
- CS(=O)(=O)C[C@@H](O)c1ccc(Cl)cc1: 5.1
- C[S@@](=O)C(O)(O)Cc1ccc(Cl)cc1: 8.9
- CS(=O)(=O)COCc1ccc(Cl)cc1: 18.7
- CCOc1cccc(S(C)(=O)=O)c1Cl: 19.1